**Conformers of OC[C@H](CCl)c1ccccc1, computed (gas phase, atoms numbered as in the SMILES, hydrogens last, ±0.004 eV)**

conformer: shape | ΔE (eV)
1: H12-O1-C2-C3 68°; O1-C2-C3-C4 62°; C2-C3-C4-Cl5 68°; C2-C3-C6-C7 -96° | 0.000
2: H12-O1-C2-C3 -83°; O1-C2-C3-C4 45°; C2-C3-C4-Cl5 54°; C2-C3-C6-C7 47° | 0.003
3: H12-O1-C2-C3 65°; O1-C2-C3-C4 63°; C2-C3-C4-Cl5 175°; C2-C3-C6-C7 -95° | 0.022
4: H12-O1-C2-C3 172°; O1-C2-C3-C4 -59°; C2-C3-C4-Cl5 -62°; C2-C3-C6-C7 -137° | 0.039
5: H12-O1-C2-C3 -71°; O1-C2-C3-C4 -60°; C2-C3-C4-Cl5 171°; C2-C3-C6-C7 -118° | 0.046